Bond strengths of FC(F)COC1CN1, calculated (gas phase, 298.15 K, ±1.9 kJ/mol):

bond: radicals formed; bond dissociation enthalpy (kJ/mol)
C-F: fluorine atom, [F] + F[CH]COC1CN1; 505
C-C: F[CH]F + [CH2]OC1CN1; 384
C-O: [CH2]C(F)F + [O]C1CN1; 307
C-O: [O]CC(F)F + [CH]1CN1; 401
C-H: F[C](F)COC1CN1 + hydrogen atom, [H]; 426
C-H: FC(F)[CH]OC1CN1 + hydrogen atom, [H]; 407
C-H: FC(F)CO[C]1CN1 + hydrogen atom, [H]; 433
C-H: FC(F)COC1[CH]N1 + hydrogen atom, [H]; 441
N-H: FC(F)COC1C[N]1 + hydrogen atom, [H]; 407